**Conformers (calculated, isolated molecules, atoms numbered as in the SMILES, hydrogens last, from a machine-learned potential, ±0.004 eV)**

COC[C@H](C)N[N+](=O)[O-]:

conformer: shape | relative energy (eV)
1: C1-O2-C3-C4 179°; O2-C3-C4-C5 64°; C3-C4-N6-N7 -174°; C4-N6-N7-O8 28° | 0.000
2: C1-O2-C3-C4 176°; O2-C3-C4-C5 62°; C3-C4-N6-N7 -66°; C4-N6-N7-O8 154° | 0.004
3: C1-O2-C3-C4 -180°; O2-C3-C4-C5 177°; C3-C4-N6-N7 -155°; C4-N6-N7-O8 -24° | 0.016
4: C1-O2-C3-C4 73°; O2-C3-C4-C5 173°; C3-C4-N6-N7 -153°; C4-N6-N7-O8 -24° | 0.046

C1CC(CCCC2CC2)C1:

1: C2-C3-C4-C5 173°; C3-C4-C5-C6 -179°; C4-C5-C6-C7 -180°; C5-C6-C7-C8 154° | 0.000
2: C2-C3-C4-C5 174°; C3-C4-C5-C6 178°; C4-C5-C6-C7 65°; C5-C6-C7-C8 150° | 0.015
3: C2-C3-C4-C5 -173°; C3-C4-C5-C6 177°; C4-C5-C6-C7 64°; C5-C6-C7-C8 80° | 0.016
4: C2-C3-C4-C5 66°; C3-C4-C5-C6 67°; C4-C5-C6-C7 176°; C5-C6-C7-C8 85° | 0.017
5: C2-C3-C4-C5 -174°; C3-C4-C5-C6 -179°; C4-C5-C6-C7 -64°; C5-C6-C7-C8 91° | 0.020

CC(C)[C@H]1C[C@]2(C(=O)OCOC(F)(F)F)CCCC[C@@H]12:

1: C1-C2-C4-C5 -167°; C5-C6-C7-O8 129°; C6-C7-O9-C10 176°; C7-O9-C10-O11 -79°; O9-C10-O11-C12 -84°; C5 on C6 equatorial; C7 on C6 axial; C4 on C20 equatorial | 0.000
2: C1-C2-C4-C5 -171°; C5-C6-C7-O8 -45°; C6-C7-O9-C10 -179°; C7-O9-C10-O11 82°; O9-C10-O11-C12 86°; C5 on C6 equatorial; C7 on C6 axial; C4 on C20 equatorial | 0.061
3: C1-C2-C4-C5 -168°; C5-C6-C7-O8 136°; C6-C7-O9-C10 -179°; C7-O9-C10-O11 -176°; O9-C10-O11-C12 88°; C5 on C6 equatorial; C7 on C6 axial; C4 on C20 equatorial | 0.073
4: C1-C2-C4-C5 -168°; C5-C6-C7-O8 -50°; C6-C7-O9-C10 172°; C7-O9-C10-O11 -84°; O9-C10-O11-C12 167°; C5 on C6 equatorial; C7 on C6 axial; C4 on C20 equatorial | 0.158

CC(C)[C@H]1C[C@@]2(C(=O)OCOC(F)(F)F)CCCC[C@H]12:

1: C1-C2-C4-C5 -171°; C5-C6-C7-O8 -84°; C6-C7-O9-C10 177°; C7-O9-C10-O11 -81°; O9-C10-O11-C12 -83°; C5 on C6 equatorial; C7 on C6 axial; C4 on C20 equatorial | 0.000
2: C1-C2-C4-C5 67°; C5-C6-C7-O8 -89°; C6-C7-O9-C10 -175°; C7-O9-C10-O11 105°; O9-C10-O11-C12 -86°; C5 on C6 equatorial; C7 on C6 axial; C4 on C20 equatorial | 0.021
3: C1-C2-C4-C5 -55°; C5-C6-C7-O8 -89°; C6-C7-O9-C10 -174°; C7-O9-C10-O11 80°; O9-C10-O11-C12 77°; C5 on C6 equatorial; C7 on C6 axial; C4 on C20 equatorial | 0.078
4: C1-C2-C4-C5 -53°; C5-C6-C7-O8 -84°; C6-C7-O9-C10 -179°; C7-O9-C10-O11 -174°; O9-C10-O11-C12 89°; C5 on C6 equatorial; C7 on C6 axial; C4 on C20 equatorial | 0.130

C[C@H](CC(N)=O)CC(=O)O:

1: C1-C2-C3-C4 175°; C2-C3-C4-N5 105°; C3-C4-N5-H17 -17°; C1-C2-C7-C8 63°; C2-C7-C8-O9 75°; hydrogen bond N5-H···O9 2.15 Å | 0.000
2: C1-C2-C3-C4 -60°; C2-C3-C4-N5 -93°; C3-C4-N5-H17 7°; C1-C2-C7-C8 -177°; C2-C7-C8-O9 -88°; hydrogen bond N5-H···O9 2.07 Å | 0.008
3: C1-C2-C3-C4 179°; C2-C3-C4-N5 -105°; C3-C4-N5-H17 -5°; C1-C2-C7-C8 64°; C2-C7-C8-O9 -93°; hydrogen bond O10-H···O6 1.75 Å | 0.024
4: C1-C2-C3-C4 89°; C2-C3-C4-N5 81°; C3-C4-N5-H17 -10°; C1-C2-C7-C8 -168°; C2-C7-C8-O9 3°; hydrogen bond N5-H···O9 2.30 Å | 0.047
5: C1-C2-C3-C4 171°; C2-C3-C4-N5 167°; C3-C4-N5-H17 9°; C1-C2-C7-C8 -67°; C2-C7-C8-O9 -13° | 0.101

CN(C)[C@H]1CCCN(CN)C1:

1: C1-N2-C4-C5 58°; C7-N8-C9-N10 64°; N8-C9-N10-H27 -60°; N2 on C4 equatorial; C9 on N8 equatorial | 0.000
2: C1-N2-C4-C5 161°; C7-N8-C9-N10 64°; N8-C9-N10-H27 -60°; N2 on C4 equatorial; C9 on N8 equatorial | 0.017
3: C1-N2-C4-C5 -179°; C7-N8-C9-N10 -168°; N8-C9-N10-H27 69°; N2 on C4 equatorial; C9 on N8 equatorial | 0.018
4: C1-N2-C4-C5 58°; C7-N8-C9-N10 -68°; N8-C9-N10-H27 171°; N2 on C4 equatorial; C9 on N8 equatorial | 0.025
5: C1-N2-C4-C5 75°; C7-N8-C9-N10 -68°; N8-C9-N10-H27 172°; N2 on C4 equatorial; C9 on N8 equatorial | 0.029